Tautomeric equilibria, calculated (gas phase, 298.15 K, ±1.7 kJ/mol)

tautomer A,tautomer B,ΔH (A to B) (kJ/mol),ΔG (A to B) (kJ/mol),B at equilibrium (%)
CSCCCCC(N)=O,CSCCCC=C(N)O,96,100,<1
CSCCCCC(N)=O,CSCCCCC(=N)O,51,53,<1
CSCCCCC=O,CSCCCC=CO,38,36,<1